Acidities of C=Cc1nonc1CC(CC1NCCCC1O)C(=O)OC (calculated, isolated molecules, 298.15 K, ±0.7 kcal/mol)

ion formed	atom	deprotonation enthalpy (kcal/mol)
C=Cc1nonc1CC(CC1NCCCC1[O-])C(=O)OC	O	362.7
C=Cc1nonc1CC(CC1[N-]CCCC1O)C(=O)OC	N	367.9